Enthalpies of homolysis, calculated (isolated molecules, 298.15 K, ±0.5 kcal/mol):

(4-methylphenyl)oxirane, Cc1ccc(C2CO2)cc1

bond	radicals formed	enthalpy of homolysis (kcal/mol)
C-H	Cc1c[c]c(C2CO2)cc1 + hydrogen atom, [H]	113.5
C-H	Cc1[c]cc(C2CO2)cc1 + hydrogen atom, [H]	112.5
C-C	Cc1cc[c]cc1 + [CH]1CO1	110.0
C-C	methyl radical, [CH3] + [c]1ccc(C2CO2)cc1	103.4
C-H	Cc1ccc(C2[CH]O2)cc1 + hydrogen atom, [H]	103.4
C-H	Cc1ccc([C]2CO2)cc1 + hydrogen atom, [H]	97.3
C-H	[CH2]c1ccc(C2CO2)cc1 + hydrogen atom, [H]	89.2

COc1ccc2nc(C(C)=O)[nH]c2c1

bond	radicals formed	enthalpy of homolysis (kcal/mol)
C-H	COc1c[c]c2nc(C(C)=O)[nH]c2c1 + hydrogen atom, [H]	114.7
C-H	COc1[c]c2[nH]c(C(C)=O)nc2cc1 + hydrogen atom, [H]	114.1
C-H	COc1[c]cc2nc(C(C)=O)[nH]c2c1 + hydrogen atom, [H]	113.6
C-C	COc1ccc2n[c][nH]c2c1 + acetyl radical, C[C]=O	105.9
C-O	methoxy radical, C[O] + CC(=O)c1nc2cc[c]cc2[nH]1	102.1
N-H	COc1ccc2c(c1)[N]C(C(C)=O)=N2 + hydrogen atom, [H]	100.7
C-H	[CH2]Oc1ccc2nc(C(C)=O)[nH]c2c1 + hydrogen atom, [H]	97.7
C-H	[CH2]C(=O)c1nc2ccc(OC)cc2[nH]1 + hydrogen atom, [H]	95.5
C-C	COc1ccc2nc([C]=O)[nH]c2c1 + methyl radical, [CH3]	90.8
C-O	methyl radical, [CH3] + CC(=O)c1nc2ccc([O])cc2[nH]1	62.8